Enthalpies of homolysis of CCc1nc2ccc(C(=O)O)cc2[nH]1 (calculated, gas phase, 298.15 K, ±0.6 kcal/mol):

bond	radicals formed	enthalpy of homolysis (kcal/mol)
C-H	CCc1nc2[c]cc(C(=O)O)cc2[nH]1 + [H]	114.8
C-H	CCc1nc2ccc(C(=O)O)[c]c2[nH]1 + [H]	114.6
C-H	CCc1nc2c[c]c(C(=O)O)cc2[nH]1 + [H]	114.0
C-O	CCc1nc2ccc([C]=O)cc2[nH]1 + [OH]	109.1
C-C	[CH2]C + O=C(O)c1ccc2n[c][nH]c2c1	109.0
O-H	CCc1nc2ccc(C([O])=O)cc2[nH]1 + [H]	108.8
C-C	CCc1nc2cc[c]cc2[nH]1 + O=[C]O	108.1
C-H	[CH2]Cc1nc2ccc(C(=O)O)cc2[nH]1 + [H]	101.3
N-H	CCC1=Nc2ccc(C(=O)O)cc2[N]1 + [H]	99.9
C-H	C[CH]c1nc2ccc(C(=O)O)cc2[nH]1 + [H]	86.9
C-C	[CH3] + [CH2]c1nc2ccc(C(=O)O)cc2[nH]1	78.4